**Enthalpies of isomers, computed (gas phase, 298.15 K)**

C5H9NO2 (±0.8 kJ/mol)

isomer: relative enthalpy (kJ/mol)
C/C(N)=C/CC(=O)O: 0
C/C(N)=C\CC(=O)O: 16

C12H19N2PS (±1.1 kJ/mol)

CN(C)C[P@@](C)[C@@H]1c2ccccc2S[C@H]1N: 0
CN(C)C[P@@](C)[C@H]1c2ccccc2S[C@@H]1N: 6
CN(C)C[P@@](C)[C@H]1c2ccccc2S[C@H]1N: 10
CN(C)C[P@@](C)[C@@H]1c2ccccc2S[C@@H]1N: 13

C13H12OS (±1 kJ/mol)

C(=C(\c1ccco1)C1CC1)/c1cccs1: 0
C(=C(/c1ccco1)C1CC1)/c1cccs1: 14

C9H17NO (±0.9 kJ/mol)

C=C[C@@H](OC/C=C\N)C(C)C: 0
C=C[C@@H](OC/C=C/N)C(C)C: 4

C7H5F3O2 (±0.9 kJ/mol)

C#C/C(O)=C/C(=O)CC(F)(F)F: 0
C#C/C(O)=C\C(=O)CC(F)(F)F: 39

C12H15NO2 (±1 kJ/mol)

C=C(CO/C=C\COC)c1ccncc1: 0
C=C(CO/C=C/COC)c1ccncc1: 3

C6H14O3Si (±1.9 kJ/mol)

C[Si](C)(C)C[C@@H](O)C(=O)O: 0
C[Si](C)(C)COCC(=O)O: 72
COOC(=O)C[Si](C)(C)C: 278
CC(=O)OOC[Si](C)(C)C: 290

C7H11NO3 (±2 kJ/mol)

O=CC1CCN(C(=O)O)CC1: 0
NC[C@@H]1C(=O)OC[C@H]1[C@H]1CO1: 160